Computed bonds broken and formed (isolated molecules, 298.15 K, bond dissociation enthalpies in kJ/mol, machine-learned potential, ±2 kJ/mol):

O=[N+]([O-])c1ccc(-c2ccc(Cl)cc2)s1 + chloromethane (CCl) -> Cc1ccc(Cl)cc1 + O=[N+]([O-])c1ccc(Cl)s1; broken C-C in O=[N+]([O-])c1ccc(-c2ccc(Cl)cc2)s1 518.6, C-Cl in chloromethane (CCl) 349.7; formed C-C in Cc1ccc(Cl)cc1 434.6, C-Cl in O=[N+]([O-])c1ccc(Cl)s1 406.7; ΔH 868.3 - 841.3 = 27.0 kJ/mol

C=COC(C=CCF)[N+](=O)[O-] + ammonia (N) -> N[N+](=O)[O-] + C=COCC=CCF; broken N-C in C=COC(C=CCF)[N+](=O)[O-] 184.6, N-H in ammonia (N) 448.6; formed N-N in N[N+](=O)[O-] 215.4, C-H in C=COCC=CCF 348.0; ΔH 633.2 - 563.4 = 69.8 kJ/mol

NC(=O)N1CCCCC1 + water (O) -> NC(=O)N1CCC(O)CC1 + hydrogen ([H][H]); broken C-H in NC(=O)N1CCCCC1 413.8, O-H in water (O) 496.4; formed C-O in NC(=O)N1CCC(O)CC1 399.8, H-H in hydrogen ([H][H]) 435.4; ΔH 910.2 - 835.2 = 75.0 kJ/mol